Computed geometry and vibrations of O=C=C(CCl)[C@H]1CO1, C5H5ClO2 (gas phase, Å, at the energy minimum):

Harmonic vibrations (cm^-1): 71, 82, 128, 154, 226, 308, 441, 493, 559, 642, 705, 765, 830, 888, 926, 1016, 1098, 1158, 1168, 1178, 1266, 1290, 1310, 1347, 1474, 1495, 1542, 2187, 3103, 3119, 3146, 3170, 3217
Zero-point energy: 57.9 kcal/mol
Entropy at 298.15 K (vibrations below 60 cm^-1 counted as 60): 378.8 J/(mol K)
Rotational constants (GHz): 1.670, 1.574, 0.897

13
C5H5ClO2
O 2.50 1.98 -0.56
C 1.56 1.33 -0.39
C 0.48 0.60 -0.19
C -0.82 1.27 0.07
Cl -1.25 1.31 1.82
C 0.58 -0.88 -0.29
C -0.41 -1.77 0.31
O -0.41 -1.52 -1.10
H -0.82 2.31 -0.26
H -1.62 0.73 -0.43
H 1.58 -1.26 -0.43
H -1.25 -1.34 0.85
H -0.11 -2.77 0.60